## Conformers (calculated, gas phase, atoms numbered as in the SMILES, hydrogens last, machine-learned potential, ±0.1 kcal/mol)

### CC[C@H]1C(=O)OC[C@@H]1OC

conformer	shape	energy above the lowest (kcal/mol)
1	C1-C2-C3-C4 -61°; C7-C8-O9-C10 72°	0.00
2	C1-C2-C3-C4 170°; C7-C8-O9-C10 170°	0.02
3	C1-C2-C3-C4 75°; C7-C8-O9-C10 74°	0.14
4	C1-C2-C3-C4 -59°; C7-C8-O9-C10 170°	0.17
5	C1-C2-C3-C4 -60°; C7-C8-O9-C10 79°	0.41

### CC[C@H]1C(=O)OC[C@H]1P(C)C

conformer	shape	energy above the lowest (kcal/mol)
1	C1-C2-C3-C4 173°; C7-C8-P9-C10 42°	0.00
2	C1-C2-C3-C4 67°; C7-C8-P9-C10 -73°	0.29
3	C1-C2-C3-C4 -55°; C7-C8-P9-C10 -68°	0.36
4	C1-C2-C3-C4 163°; C7-C8-P9-C10 -64°	1.58
5	C1-C2-C3-C4 68°; C7-C8-P9-C10 -69°	1.72